**Conformers, calculated (gas phase, atoms numbered as in the SMILES, hydrogens last, from a machine-learned potential, ±0.1 kcal/mol)**

C#C[C@@H]1C[C@@H](F)[C@@H]1S(=O)(=O)[C@H]1C[C@H](O)C[C@H](N(C)C)[C@H]1[N+](=O)[O-]:

| conformer | shape | relative energy (kcal/mol) |
| --- | --- | --- |
| 1 | C5-C7-S8-O9 -155°; C7-S8-C11-C12 -34°; C12-C13-O14-H34 -79°; C15-C16-N17-C18 66°; C16-C20-N21-O22 -65°; S8 on C11 equatorial; O14 on C13 axial; N17 on C16 axial; N21 on C20 axial; hydrogen bond O14-H···N17 1.96 Å | 0.00 |
| 2 | C5-C7-S8-O9 74°; C7-S8-C11-C12 175°; C12-C13-O14-H34 -83°; C15-C16-N17-C18 63°; C16-C20-N21-O22 67°; S8 on C11 equatorial; O14 on C13 axial; N17 on C16 axial; N21 on C20 axial; hydrogen bond O14-H···N17 1.97 Å | 2.04 |
| 3 | C5-C7-S8-O9 -152°; C7-S8-C11-C12 85°; C12-C13-O14-H34 -81°; C15-C16-N17-C18 58°; C16-C20-N21-O22 110°; S8 on C11 equatorial; O14 on C13 axial; N17 on C16 axial; N21 on C20 axial; hydrogen bond O14-H···N17 1.99 Å | 2.43 |
| 4 | C5-C7-S8-O9 73°; C7-S8-C11-C12 159°; C12-C13-O14-H34 71°; C15-C16-N17-C18 -40°; C16-C20-N21-O22 -157°; S8 on C11 axial; O14 on C13 equatorial; N17 on C16 equatorial; N21 on C20 equatorial | 2.96 |
| 5 | C5-C7-S8-O9 -177°; C7-S8-C11-C12 81°; C12-C13-O14-H34 -82°; C15-C16-N17-C18 60°; C16-C20-N21-O22 101°; S8 on C11 equatorial; O14 on C13 axial; N17 on C16 axial; N21 on C20 axial; hydrogen bond O14-H···N17 1.96 Å | 4.47 |

C#C[C@@H]1C[C@@H](F)[C@H]1S(=O)(=O)[C@H]1C[C@H](O)C[C@H](N(C)C)[C@@H]1[N+](=O)[O-]:

| conformer | shape | relative energy (kcal/mol) |
| --- | --- | --- |
| 1 | C5-C7-S8-O9 172°; C7-S8-C11-C12 156°; C12-C13-O14-H34 -64°; C15-C16-N17-C18 -56°; C16-C20-N21-O22 -67°; S8 on C11 axial; O14 on C13 equatorial; N17 on C16 equatorial; N21 on C20 axial | 0.00 |
| 2 | C5-C7-S8-O9 -49°; C7-S8-C11-C12 160°; C12-C13-O14-H34 -63°; C15-C16-N17-C18 166°; C16-C20-N21-O22 107°; S8 on C11 axial; O14 on C13 equatorial; N17 on C16 equatorial; N21 on C20 axial | 0.45 |
| 3 | C5-C7-S8-O9 72°; C7-S8-C11-C12 76°; C12-C13-O14-H34 173°; C15-C16-N17-C18 46°; C16-C20-N21-O22 107°; S8 on C11 axial; O14 on C13 equatorial; N17 on C16 equatorial; N21 on C20 axial | 0.51 |
| 4 | C5-C7-S8-O9 -159°; C7-S8-C11-C12 167°; C12-C13-O14-H34 66°; C15-C16-N17-C18 44°; C16-C20-N21-O22 116°; S8 on C11 axial; O14 on C13 equatorial; N17 on C16 equatorial; N21 on C20 axial | 0.73 |
| 5 | C5-C7-S8-O9 -158°; C7-S8-C11-C12 170°; C12-C13-O14-H34 174°; C15-C16-N17-C18 -38°; C16-C20-N21-O22 115°; S8 on C11 axial; O14 on C13 equatorial; N17 on C16 equatorial; N21 on C20 axial | 1.66 |

CC[C@@H](O)c1cn[nH]n1:

| conformer | shape | relative energy (kcal/mol) |
| --- | --- | --- |
| 1 | C1-C2-C3-O4 176°; C2-C3-O4-H16 -180°; C2-C3-C5-C6 -65° | 0.00 |
| 2 | C1-C2-C3-O4 61°; C2-C3-O4-H16 179°; C2-C3-C5-C6 -46° | 0.23 |
| 3 | C1-C2-C3-O4 173°; C2-C3-O4-H16 86°; C2-C3-C5-C6 93° | 0.35 |
| 4 | C1-C2-C3-O4 -60°; C2-C3-O4-H16 -60°; C2-C3-C5-C6 -121° | 0.69 |

18
CC[C@@H](O)c1cn[nH]n1 conformer 1, 0.00 kcal/mol
C -0.603 -0.252 -2.072
C 0.323 0.760 -1.416
C 1.056 0.189 -0.214
O 1.954 1.203 0.228
C 0.120 -0.208 0.883
C -0.721 0.588 1.677
N -1.385 -0.197 2.523
N -0.940 -1.405 2.220
N -0.038 -1.479 1.254
H -1.370 -0.594 -1.378
H -1.101 0.184 -2.935
H -0.048 -1.128 -2.410
H 1.077 1.107 -2.122
H -0.237 1.638 -1.089
H 1.606 -0.706 -0.519
H 2.435 0.867 0.987
H -0.862 1.653 1.681
H -1.266 -2.222 2.701

18
CC[C@@H](O)c1cn[nH]n1 conformer 2, 0.23 kcal/mol
C 2.057 -1.339 -1.178
C 0.999 -0.966 -0.151
C 0.240 0.291 -0.533
O -0.416 0.016 -1.771
C -0.748 0.700 0.511
C -1.688 -0.058 1.227
N -2.381 0.753 2.023
N -1.857 1.940 1.768
N -0.880 1.976 0.877
H 2.799 -0.547 -1.275
H 2.575 -2.250 -0.885
H 1.604 -1.500 -2.153
H 0.279 -1.780 -0.042
H 1.456 -0.805 0.827
H 0.946 1.118 -0.662
H -0.914 0.798 -2.021
H -1.892 -1.113 1.203
H -2.177 2.768 2.235

18
CC[C@@H](O)c1cn[nH]n1 conformer 3, 0.35 kcal/mol
C 1.112 0.250 1.825
C 1.043 1.115 0.575
C -0.324 1.085 -0.104
O -0.383 2.030 -1.158
C -0.667 -0.285 -0.603
C -1.375 -1.342 -0.016
N -1.380 -2.379 -0.855
N -0.695 -1.928 -1.888
N -0.242 -0.688 -1.801
H 0.978 -0.805 1.588
H 0.339 0.534 2.541
H 2.076 0.360 2.319
H 1.792 0.797 -0.153
H 1.252 2.156 0.821
H -1.083 1.389 0.620
H -0.033 1.602 -1.944
H -1.869 -1.400 0.937
H -0.541 -2.491 -2.705

18
CC[C@@H](O)c1cn[nH]n1 conformer 4, 0.69 kcal/mol
C 0.082 1.888 0.726
C 1.009 1.243 -0.293
C 1.069 -0.278 -0.184
O 1.531 -0.708 1.091
C -0.273 -0.909 -0.364
C -1.001 -1.731 0.507
N -2.159 -2.047 -0.073
N -2.091 -1.424 -1.235
N -0.991 -0.726 -1.472
H -0.949 1.574 0.565
H 0.363 1.609 1.740
H 0.119 2.973 0.647
H 2.027 1.627 -0.175
H 0.693 1.491 -1.308
H 1.734 -0.658 -0.966
H 2.413 -0.355 1.217
H -0.742 -2.089 1.485
H -2.834 -1.479 -1.907

C=C(C)/C=C/O[Si](C)(C)C:

| conformer | shape | relative energy (kcal/mol) |
| --- | --- | --- |
| 1 | C1-C2-C4-C5 180°; C4-C5-O6-Si7 179°; C5-O6-Si7-C8 59° | 0.00 |
| 2 | C1-C2-C4-C5 180°; C4-C5-O6-Si7 0°; C5-O6-Si7-C8 -180° | 0.02 |
| 3 | C1-C2-C4-C5 -179°; C4-C5-O6-Si7 -168°; C5-O6-Si7-C8 63° | 0.03 |

C#C[C@@H]1N[C@@H]2CC[C@](Br)(C(C)(C)C)CC[C@@]2(S(C)(=O)=O)C[C@@H]1CN:

| conformer | shape | relative energy (kcal/mol) |
| --- | --- | --- |
| 1 | C7-C8-C10-C11 -173°; C15-C16-S17-C18 -179°; C21-C22-C23-N24 -179°; C22-C23-N24-H54 -54° | 0.00 |
| 2 | C7-C8-C10-C11 170°; C15-C16-S17-C18 -177°; C21-C22-C23-N24 -178°; C22-C23-N24-H54 -161° | 1.08 |
| 3 | C7-C8-C10-C11 -173°; C15-C16-S17-C18 178°; C21-C22-C23-N24 -44°; C22-C23-N24-H54 165° | 1.51 |
| 4 | C7-C8-C10-C11 -71°; C15-C16-S17-C18 -177°; C21-C22-C23-N24 69°; C22-C23-N24-H54 -79° | 2.02 |
| 5 | C7-C8-C10-C11 -73°; C15-C16-S17-C18 -154°; C21-C22-C23-N24 132°; C22-C23-N24-H54 70°; C2 on C3 equatorial; C6 on C5 equatorial; C15 on C16 equatorial; S17 on C16 axial; C23 on C22 axial | 2.78 |

CC(=O)[C@@H]1C[C@@H](C#N)CCC1=O:

| conformer | shape | relative energy (kcal/mol) |
| --- | --- | --- |
| 1 | C1-C2-C4-C5 -165° | 0.00 |
| 2 | C1-C2-C4-C5 -160° | 0.34 |
| 3 | C1-C2-C4-C5 50° | 2.39 |
| 4 | C1-C2-C4-C5 -164° | 2.45 |
| 5 | C1-C2-C4-C5 74° | 2.68 |